Bond dissociation enthalpy by substituent (calculated, isolated molecules, 298.15 K, ±0.5 kcal/mol):

substituent	molecule	product	bond dissociation enthalpy (kcal/mol)
dimethylamino	C=CCCCCCN(C)C	[CH2]C=C + [CH2]CCCN(C)C	74.2
bromo	C=CCCCCCBr	[CH2]C=C + [CH2]CCCBr	74.4
H	C=CCCCCC	[CH2]C=C + [CH2]CCC	74.4
amino	C=CCCCCCN	[CH2]C=C + [CH2]CCCN	74.5
mercapto	C=CCCCCCS	[CH2]C=C + [CH2]CCCS	74.5
cyclopropyl	C=CCCCCCC1CC1	[CH2]C=C + [CH2]CCCC1CC1	74.5
trifluoromethyl	C=CCCCCCC(F)(F)F	[CH2]C=C + [CH2]CCCC(F)(F)F	74.6
methylsulfonyl	C=CCCCCCS(C)(=O)=O	[CH2]C=C + [CH2]CCCS(C)(=O)=O	74.7

substituent	molecule	product	bond dissociation enthalpy (kcal/mol)
2-hydroxyethyl	COCCC(Br)CCO	[CH2]OC + [CH2]C(Br)CCO	83.7
silyl	COCCC([SiH3])Br	[CH2]OC + [CH2]C([SiH3])Br	85.0
H	COCCCBr	[CH2]OC + [CH2]CBr	85.4
methyl	COCCC(C)Br	[CH2]OC + [CH2]C(C)Br	85.6
allyl	C=CCC(Br)CCOC	[CH2]C(Br)CC=C + [CH2]OC	85.7
benzyl	COCCC(Br)Cc1ccccc1	[CH2]OC + [CH2]C(Br)Cc1ccccc1	85.8
phenoxy	COCCC(Br)Oc1ccccc1	[CH2]OC + [CH2]C(Br)Oc1ccccc1	86.5

substituent	molecule	product	bond dissociation enthalpy (kcal/mol)
formyl	C=C(C)CCC=O	C=C(C)C[CH]C=O + [H]	90.6
hydroxy	C=C(C)CCO	C=C(C)C[CH]O + [H]	94.3
carboxy	C=C(C)CCC(=O)O	C=C(C)C[CH]C(=O)O + [H]	94.6
dimethylphosphino	C=C(C)CCP(C)C	C=C(C)C[CH]P(C)C + [H]	95.4
chloromethyl	C=C(C)CCCCl	C=C(C)C[CH]CCl + [H]	98.1
ethyl	C=C(C)CCCC	C=C(C)C[CH]CC + [H]	98.8
H	C=C(C)CC	[CH2]CC(=C)C + [H]	101.6